Computed reaction thermochemistry (gas phase, 298.15 K, machine-learned potential, ±2 kJ/mol)

reaction: type | heat of reaction (kJ/mol) | ΔG (kJ/mol)
Cc1nc(C(=O)O)cs1 + ClCl (chlorine) -> O=C(O)c1csc(CCl)n1 + Cl (hydrogen chloride): chlorination of a saturated carbon | -101.0 | -96.8
Cc1nc(C(=O)O)cs1 + ClCl (chlorine) -> Cc1nc(C(=O)O)c(Cl)s1 + Cl (hydrogen chloride): chlorination of the aromatic ring | -92.1 | -90.3
Cc1nc(C(=O)O)cs1 -> Cc1nccs1 + O=C=O (carbon dioxide): loss of carbon dioxide | -17.7 | -63.0
Cc1nc(C(=O)O)cs1 + C (methane) -> Cc1csc(C)n1 + O=CO (formic acid): exchange of groups with methane | 32.8 | 22.5
Cc1nc(C(=O)O)cs1 + CN (methylamine) -> CNC(=O)c1csc(C)n1 + O (water): condensation of the acid with methylamine | -42.2 | -41.0
Cc1nc(C(=O)O)cs1 + CO (methanol) -> COC(=O)c1csc(C)n1 + O (water): esterification with methanol | -14.4 | -10.5
Cc1nc(C(=O)O)cs1 + O[N+](=O)[O-] (nitric acid) -> Cc1nc(C(=O)O)c([N+](=O)[O-])s1 + O (water): nitration of the aromatic ring with nitric acid | -66.1 | -62.0
CN=CCC#N + [H][H] (hydrogen) -> CNCCC#N: hydrogenation of the C=N bond | -92.3 | -54.8
CN=CCC#N + ClCl (chlorine) -> CN=CC(Cl)C#N + Cl (hydrogen chloride): chlorination of a saturated carbon | -94.5 | -92.6
CN=CCC#N + O (water) -> CN=CCC(N)=O: addition of water to the C≡N bond | -84.2 | -35.5
CN=CCC#N + ClCl (chlorine) -> N#CCC=NCCl + Cl (hydrogen chloride): chlorination of a saturated carbon | -112.0 | -109.9
CN=CCC#N + C (methane) -> CC#N (acetonitrile) + CC=NC: exchange of groups with methane | -2.5 | -6.3
CN=CCC#N + C (methane) -> C#N (hydrogen cyanide) + CCC=NC: exchange of groups with methane | 33.6 | 32.3
NCCNCC=O + OO (hydrogen peroxide) -> NCCNCC(=O)O + O (water): oxidation of the C(=O)-H group with hydrogen peroxide | -375.8 | -368.9
NCCNCC=O + NO (hydroxylamine) -> NCCNCC=NO + O (water): oxime formation | -52.2 | -47.9
NCCNCC=O + ClCl (chlorine) -> NC(Cl)CNCC=O + Cl (hydrogen chloride): chlorination of a saturated carbon | -149.0 | -145.0
NCCNCC=O + C (methane) -> CC=O (acetaldehyde) + CNCCN: exchange of groups with methane | 15.8 | 6.6
NCCNCC=O + CO (methanol) -> COC(O)CNCCN: addition of methanol to the carbonyl group | -60.7 | -7.3
NCCNCC=O + C#N (hydrogen cyanide) -> N#CC(O)CNCCN: addition of hydrogen cyanide to the carbonyl group | -68.1 | -20.8
NCCNCC=O + C (methane) -> CCNCC=O + CN (methylamine): exchange of groups with methane | 21.8 | 12.5
NCCNCC=O + [H][H] (hydrogen) -> NCCNCCO: hydrogenation of the C=O bond | -78.7 | -41.9
CC(=O)NCNC(C)=O + ClCl (chlorine) -> CC(=O)NCNC(=O)CCl + Cl (hydrogen chloride): chlorination of a saturated carbon | -109.3 | -106.1
CC(=O)NCNC(C)=O + C (methane) -> CC (ethane) + CC(=O)NCNC=O: exchange of groups with methane | 38.6 | 35.9
CC(=O)NCNC(C)=O + ClCl (chlorine) -> CC(=O)NC(Cl)NC(C)=O + Cl (hydrogen chloride): chlorination of a saturated carbon | -116.5 | -114.9